Vibrations (computed, gas phase, harmonic):

**O=C(Nc1nnnn1/C=N/O)c1ccccc1, C9H8N6O2**

Harmonic vibrations (cm^-1): 30, 38, 60, 74, 103, 129, 143, 177, 194, 286, 318, 353, 370, 404, 410, 416, 448, 478, 496, 539, 624, 668, 700, 706, 718, 727, 794, 810, 866, 876, 919, 924, 953, 995, 998, 1016, 1018, 1028, 1047, 1093, 1108, 1130, 1154, 1177, 1199, 1269, 1283, 1318, 1331, 1346, 1354, 1423, 1463, 1485, 1530, 1562, 1608, 1631, 1652, 1715, 1770, 3184, 3191, 3201, 3202, 3209, 3215, 3618, 3843
Zero-point energy: 473.2 kJ/mol
Entropy at 298.15 K (vibrations below 60 cm^-1 counted as 60): 506.1 J/(mol K)
Rotational constants (GHz): 0.909, 0.278, 0.240

**N#CCC(=O)[C@H](O)C#N, C5H4N2O2**

Harmonic vibrations (cm^-1): 35, 72, 119, 133, 236, 285, 344, 364, 383, 414, 517, 546, 583, 678, 811, 934, 967, 979, 1128, 1187, 1216, 1285, 1319, 1355, 1430, 1451, 1800, 2289, 2305, 3043, 3062, 3138, 3716
Zero-point energy: 228.0 kJ/mol
Entropy at 298.15 K (vibrations below 60 cm^-1 counted as 60): 394.7 J/(mol K)
Rotational constants (GHz): 2.036, 1.408, 1.054

**CSc1ccc(C2CCC2)cc1, C11H14S**

Harmonic vibrations (cm^-1): 32, 54, 80, 99, 179, 188, 236, 252, 310, 351, 376, 412, 481, 530, 557, 645, 691, 728, 751, 769, 788, 829, 840, 896, 925, 937, 944, 960, 975, 980, 989, 1021, 1035, 1042, 1114, 1121, 1148, 1204, 1208, 1233, 1252, 1254, 1260, 1271, 1285, 1306, 1330, 1357, 1391, 1440, 1477, 1484, 1492, 1495, 1517, 1536, 1608, 1651, 3045, 3052, 3060, 3064, 3069, 3115, 3121, 3134, 3134, 3148, 3168, 3170, 3185, 3210
Zero-point energy: 580.2 kJ/mol
Entropy at 298.15 K (vibrations below 60 cm^-1 counted as 60): 449.0 J/(mol K)
Rotational constants (GHz): 2.991, 0.339, 0.320

**COCC(=O)/N=C/CCO, C6H11NO3**

Harmonic vibrations (cm^-1): 40, 53, 81, 133, 146, 156, 176, 220, 262, 295, 352, 402, 479, 534, 567, 593, 742, 825, 886, 895, 968, 989, 1004, 1045, 1090, 1108, 1148, 1184, 1201, 1224, 1245, 1261, 1317, 1385, 1397, 1404, 1415, 1438, 1453, 1460, 1486, 1499, 1512, 1522, 1690, 1789, 2991, 3010, 3026, 3028, 3067, 3069, 3080, 3094, 3111, 3153, 3788
Zero-point energy: 457.5 kJ/mol
Entropy at 298.15 K (vibrations below 60 cm^-1 counted as 60): 441.8 J/(mol K)
Rotational constants (GHz): 3.162, 0.565, 0.507